Isomers of C14H26NO5P, computed (isolated molecules, 298.15 K, machine-learned potential, ±0.3 kcal/mol):

isomer	relative enthalpy (kcal/mol)
CCOC(=O)N(CC(C)(C)[C@H]1C[C@H]1P(C)C)OC(=O)OC	3.0
CCOC(=O)N(CC(C)(C)[C@H]1C[C@@H]1P(C)C)OC(=O)OC	0.0